**Calculated bond strengths (gas phase, 298.15 K, machine-learned potential, ±0.4 kcal/mol)**

N#CC(N)CF:

bond	radicals formed	bond dissociation enthalpy (kcal/mol)
C-C	[C]#N + N[CH]CF	108.9
C-N	N#C[CH]CF + [NH2] (amino radical)	79.5
C-C	N#C[CH]N + [CH2]F	74.8
C-F	[CH2]C(N)C#N + [F] (fluorine atom)	112.7
C-H	N#C[C](N)CF + [H] (hydrogen atom)	82.4
N-H	N#CC([NH])CF + [H] (hydrogen atom)	103.5
C-H	N#CC(N)[CH]F + [H] (hydrogen atom)	102.0

O=CC=CCC=O:

bond	radicals formed	bond dissociation enthalpy (kcal/mol)
C-C	[CH]=O (formyl radical) + [CH]=CCC=O	97.5
C-C	[CH]=CC=O + [CH2]C=O	94.8
C-C	[CH2]C=CC=O + [CH]=O (formyl radical)	65.6
C-H	O=[C]C=CCC=O + [H] (hydrogen atom)	90.7
C-H	O=C[C]=CCC=O + [H] (hydrogen atom)	112.8
C-H	O=CC=[C]CC=O + [H] (hydrogen atom)	110.0
C-H	O=C[CH]C=CC=O + [H] (hydrogen atom)	79.5
C-H	O=[C]CC=CC=O + [H] (hydrogen atom)	89.5

CN=C(Cl)C[N+](=O)[O-]:

bond	radicals formed	bond dissociation enthalpy (kcal/mol)
C-N	[CH3] (methyl radical) + [N]=C(Cl)C[N+](=O)[O-]	82.7
C-Cl	CN=[C]C[N+](=O)[O-] + [Cl] (chlorine atom)	86.3
C-C	CN=[C]Cl + [CH2][N+](=O)[O-]	88.9
C-H	[CH2]N=C(Cl)C[N+](=O)[O-] + [H] (hydrogen atom)	88.1
C-H	CN=C(Cl)[CH][N+](=O)[O-] + [H] (hydrogen atom)	95.4
C-N	[CH2]C(Cl)=NC + O=[N+][O-]	47.9

OB(O)c1ncsn1:

bond	radicals formed	bond dissociation enthalpy (kcal/mol)
B-O	[OH] (hydroxyl radical) + O[B]c1ncsn1	151.9
C-B	O[B]O + [c]1ncsn1	120.3
O-H	[O]B(O)c1ncsn1 + [H] (hydrogen atom)	117.6
C-H	OB(O)c1n[c]sn1 + [H] (hydrogen atom)	112.0

C#CC(O)Cl:

bond	radicals formed	bond dissociation enthalpy (kcal/mol)
C-C	[C]#C + O[CH]Cl	116.5
C-O	C#C[CH]Cl + [OH] (hydroxyl radical)	83.0
C-Cl	C#C[CH]O + [Cl] (chlorine atom)	68.4
C-H	[C]#CC(O)Cl + [H] (hydrogen atom)	133.9
C-H	C#C[C](O)Cl + [H] (hydrogen atom)	86.7
O-H	C#CC([O])Cl + [H] (hydrogen atom)	109.4

NC(=O)C(=C=O)CCO:

bond	radicals formed	bond dissociation enthalpy (kcal/mol)
C-N	[NH2] (amino radical) + O=[C]C(=C=O)CCO	96.0
C-C	N[C]=O + O=C=[C]CCO	92.3
C-C	NC(=O)[C]=C=O + [CH2]CO	96.8
C-C	[CH2]C(=C=O)C(N)=O + [CH2]O	79.5
C-O	[CH2]CC(=C=O)C(N)=O + [OH] (hydroxyl radical)	96.6
N-H	[NH]C(=O)C(=C=O)CCO + [H] (hydrogen atom)	108.5
C-H	NC(=O)C(=C=O)[CH]CO + [H] (hydrogen atom)	92.2
C-H	NC(=O)C(=C=O)C[CH]O + [H] (hydrogen atom)	92.1
O-H	NC(=O)C(=C=O)CC[O] + [H] (hydrogen atom)	105.6